Heats of reaction (calculated, gas phase, 298.15 K, ±2 kJ/mol):

reaction: heat of reaction (kJ/mol) | ΔG (kJ/mol)
C#CCC(C)(N)C#N + O → C#CCC(C)(N)C(N)=O: -90 | -42
C#CCC(C)(N)C#N + [H][H] → C=CCC(C)(N)C#N: -173 | -136